Computed geometry and vibrations (isolated molecules, Å, at the energy minimum):

**N[C@](O)(Cc1ccccc1)c1ccco1, C12H13NO2**

28
N[C@](O)(Cc1ccccc1)c1ccco1 C12H13NO2
N 0.719 1.099 -2.824
C 0.654 0.619 -1.473
O 1.973 0.507 -0.946
C -0.039 -0.755 -1.480
C -0.055 -1.405 -0.126
C 0.963 -2.282 0.253
C 0.985 -2.843 1.527
C -0.015 -2.533 2.440
C -1.038 -1.665 2.071
C -1.056 -1.104 0.800
C -0.103 1.605 -0.631
C 0.272 2.405 0.397
C -0.910 3.097 0.817
C -1.905 2.660 0.011
O -1.434 1.747 -0.882
H 1.163 2.008 -2.839
H 1.290 0.470 -3.374
H 1.920 0.037 -0.106
H -1.049 -0.615 -1.859
H 0.507 -1.381 -2.189
H 1.740 -2.531 -0.459
H 1.781 -3.521 1.802
H -0.001 -2.967 3.429
H -1.821 -1.422 2.776
H -1.852 -0.426 0.520
H 1.266 2.488 0.799
H -1.002 3.820 1.608
H -2.952 2.889 -0.063

Harmonic vibrations (cm^-1): 34, 46, 75, 95, 139, 187, 250, 282, 296, 334, 367, 379, 394, 416, 472, 476, 539, 611, 618, 628, 633, 712, 719, 752, 772, 833, 843, 865, 871, 882, 888, 898, 935, 937, 991, 998, 1008, 1019, 1026, 1051, 1081, 1102, 1111, 1120, 1169, 1174, 1201, 1213, 1228, 1235, 1259, 1316, 1333, 1362, 1372, 1393, 1422, 1482, 1488, 1533, 1549, 1631, 1638, 1654, 1665, 3055, 3122, 3172, 3179, 3188, 3197, 3208, 3260, 3276, 3289, 3498, 3588, 3771
Zero-point energy: 603 kJ/mol
Entropy at 298.15 K (vibrations below 60 cm^-1 counted as 60): 470.9 J/(mol K)
Rotational constants (GHz): 0.959, 0.498, 0.392

**C[P@](CB(O)O)[C@H]1CCC[C@@H](OCC2CCOCC2)C1, C14H28BO4P**

48
C[P@](CB(O)O)[C@H]1CCC[C@@H](OCC2CCOCC2)C1 C14H28BO4P
C 3.763 0.932 1.045
P 3.560 -0.797 0.439
C 4.901 -0.853 -0.848
B 4.809 0.244 -1.966
O 4.163 -0.045 -3.132
O 5.316 1.510 -1.836
C 2.045 -0.594 -0.606
C 1.809 -1.846 -1.451
C 0.521 -1.729 -2.260
C -0.675 -1.449 -1.358
C -0.447 -0.200 -0.530
O -1.593 -0.028 0.289
C -1.702 1.252 0.877
C -3.066 1.374 1.528
C -3.303 0.278 2.587
C -4.191 -0.822 2.036
O -5.489 -0.340 1.699
C -5.504 0.976 1.159
C -4.193 1.339 0.489
C 0.833 -0.317 0.290
H 3.051 1.119 1.848
H 4.762 1.042 1.471
H 3.620 1.681 0.265
H 5.835 -0.784 -0.285
H 4.873 -1.853 -1.281
H 4.163 0.708 -3.728
H 5.755 1.657 -0.998
H 2.184 0.260 -1.281
H 1.745 -2.715 -0.787
H 2.651 -2.007 -2.124
H 0.630 -0.918 -2.985
H 0.352 -2.642 -2.831
H -0.830 -2.286 -0.671
H -1.589 -1.330 -1.940
H -0.361 0.667 -1.202
H -1.578 2.025 0.106
H -0.922 1.399 1.632
H -3.085 2.348 2.025
H -2.354 -0.153 2.909
H -3.786 0.703 3.468
H -4.351 -1.603 2.777
H -3.716 -1.271 1.160
H -5.718 1.696 1.959
H -6.332 1.009 0.452
H -3.964 0.598 -0.278
H -4.288 2.307 -0.005
H 0.706 -1.137 1.004
H 0.991 0.596 0.866

Harmonic vibrations (cm^-1): 7, 25, 29, 41, 53, 64, 89, 111, 115, 126, 141, 157, 206, 223, 227, 231, 252, 271, 287, 312, 330, 349, 350, 375, 407, 438, 448, 459, 480, 488, 519, 522, 561, 577, 631, 670, 692, 732, 756, 774, 785, 821, 826, 853, 865, 867, 878, 888, 897, 908, 934, 956, 962, 981, 1008, 1016, 1028, 1040, 1041, 1056, 1060, 1076, 1089, 1096, 1114, 1124, 1135, 1145, 1152, 1159, 1170, 1177, 1212, 1235, 1238, 1247, 1263, 1280, 1284, 1299, 1308, 1316, 1322, 1336, 1344, 1353, 1359, 1362, 1368, 1378, 1385, 1389, 1395, 1404, 1407, 1417, 1423, 1433, 1450, 1478, 1483, 1484, 1486, 1489, 1492, 1496, 1508, 1519, 1529, 1534, 2954, 2969, 2981, 2995, 3013, 3015, 3021, 3022, 3025, 3028, 3032, 3033, 3039, 3045, 3048, 3080, 3082, 3085, 3089, 3090, 3093, 3097, 3101, 3102, 3104, 3123, 3842, 3895
Zero-point energy: 1109 kJ/mol
Entropy at 298.15 K (vibrations below 60 cm^-1 counted as 60): 646.3 J/(mol K)
Rotational constants (GHz): 0.709, 0.113, 0.109

**C[P@](CB(O)O)[C@@H]1CCC[C@H](OCC2CCOCC2)C1, C14H28BO4P**

48
C[P@](CB(O)O)[C@@H]1CCC[C@H](OCC2CCOCC2)C1 C14H28BO4P
C -1.850 2.919 2.219
P -2.764 1.344 2.444
C -1.596 0.433 3.537
B -2.139 -0.984 3.960
O -3.448 -1.200 4.285
O -1.280 -2.038 4.026
C -2.506 0.538 0.793
C -3.302 -0.766 0.695
C -3.222 -1.344 -0.714
C -1.774 -1.554 -1.142
C -0.975 -0.270 -1.036
O 0.354 -0.583 -1.415
C 1.174 0.541 -1.655
C 2.497 0.066 -2.213
C 3.404 1.246 -2.548
C 4.763 0.751 -3.013
O 5.376 -0.079 -2.045
C 4.590 -1.230 -1.787
C 3.221 -0.863 -1.244
C -1.053 0.300 0.378
H -1.889 3.479 3.153
H -2.336 3.518 1.449
H -0.805 2.767 1.950
H -0.585 0.384 3.130
H -1.543 1.036 4.451
H -3.991 -0.422 4.135
H -1.728 -2.838 4.313
H -2.955 1.252 0.090
H -4.341 -0.594 0.981
H -2.893 -1.496 1.401
H -3.714 -0.658 -1.410
H -3.765 -2.289 -0.766
H -1.299 -2.297 -0.496
H -1.716 -1.928 -2.165
H -1.381 0.472 -1.741
H 1.353 1.102 -0.729
H 0.681 1.218 -2.367
H 2.291 -0.489 -3.135
H 3.544 1.867 -1.658
H 2.957 1.872 -3.324
H 4.652 0.195 -3.955
H 5.449 1.578 -3.184
H 4.480 -1.810 -2.713
H 5.153 -1.827 -1.074
H 3.345 -0.356 -0.282
H 2.631 -1.764 -1.071
H -0.480 1.225 0.440
H -0.586 -0.425 1.051

Harmonic vibrations (cm^-1): 6, 11, 32, 40, 56, 66, 97, 104, 118, 124, 165, 186, 197, 207, 218, 222, 245, 271, 287, 322, 343, 349, 356, 406, 413, 443, 447, 460, 478, 494, 502, 518, 568, 586, 625, 641, 715, 731, 750, 800, 814, 818, 826, 833, 866, 879, 884, 897, 903, 922, 934, 956, 968, 984, 1003, 1014, 1032, 1040, 1048, 1052, 1058, 1064, 1089, 1116, 1118, 1135, 1139, 1144, 1158, 1171, 1184, 1188, 1201, 1221, 1249, 1258, 1270, 1286, 1296, 1298, 1308, 1311, 1325, 1334, 1342, 1350, 1355, 1365, 1379, 1382, 1386, 1388, 1390, 1402, 1412, 1416, 1424, 1439, 1447, 1470, 1477, 1478, 1485, 1488, 1490, 1496, 1502, 1508, 1512, 1520, 2949, 2968, 2974, 2977, 2984, 3002, 3016, 3018, 3018, 3022, 3024, 3030, 3031, 3032, 3035, 3074, 3076, 3080, 3088, 3091, 3094, 3100, 3105, 3109, 3118, 3123, 3821, 3846
Zero-point energy: 1108 kJ/mol
Entropy at 298.15 K (vibrations below 60 cm^-1 counted as 60): 644.4 J/(mol K)
Rotational constants (GHz): 0.492, 0.120, 0.118